Computed conformers (isolated molecules, atoms numbered as in the SMILES, hydrogens last, machine-learned potential, ±0.1 kcal/mol)

C=C[C@H]1c2ncoc2N[C@H]1[C@@H](CC[C@@H]1NCCC[C@H]1OC)OC

conformer: shape | energy above the lowest (kcal/mol)
1: C1-C2-C3-C4 2°; N9-C10-C11-C12 -49°; C10-C11-C12-C13 -65°; C11-C12-C13-C14 162°; C12-C13-C14-N15 62°; C13 on C14 equatorial; O20 on C19 equatorial; hydrogen bond N9-H···O20 2.08 Å | 0.00
2: C1-C2-C3-C4 8°; N9-C10-C11-C12 -72°; C10-C11-C12-C13 -77°; C11-C12-C13-C14 178°; C12-C13-C14-N15 -75°; hydrogen bond N9-H···O22 2.19 Å | 1.18
3: C1-C2-C3-C4 120°; N9-C10-C11-C12 -163°; C10-C11-C12-C13 -178°; C11-C12-C13-C14 -177°; C12-C13-C14-N15 -59°; hydrogen bond N9-H···O22 2.13 Å | 2.39
4: C1-C2-C3-C4 5°; N9-C10-C11-C12 -75°; C10-C11-C12-C13 179°; C11-C12-C13-C14 177°; C12-C13-C14-N15 -66° | 3.02
5: C1-C2-C3-C4 13°; N9-C10-C11-C12 68°; C10-C11-C12-C13 -169°; C11-C12-C13-C14 -176°; C12-C13-C14-N15 -57° | 3.79

C=C[C@H]1c2ncoc2N[C@H]1[C@@H](CC[C@@H]1NCCC[C@@H]1OC)OC

1: C1-C2-C3-C4 134°; N9-C10-C11-C12 -78°; C10-C11-C12-C13 64°; C11-C12-C13-C14 163°; C12-C13-C14-N15 -67°; C13 on C14 equatorial; O20 on C19 axial; hydrogen bond N9-H···O22 2.18 Å | 0.00
2: C1-C2-C3-C4 124°; N9-C10-C11-C12 -156°; C10-C11-C12-C13 -172°; C11-C12-C13-C14 173°; C12-C13-C14-N15 180°; C13 on C14 equatorial; O20 on C19 axial; hydrogen bond N9-H···O22 2.11 Å | 1.76
3: C1-C2-C3-C4 -1°; N9-C10-C11-C12 -167°; C10-C11-C12-C13 55°; C11-C12-C13-C14 169°; C12-C13-C14-N15 45°; C13 on C14 equatorial; O20 on C19 axial; hydrogen bond N9-H···O22 2.08 Å | 2.26
4: C1-C2-C3-C4 124°; N9-C10-C11-C12 -165°; C10-C11-C12-C13 179°; C11-C12-C13-C14 81°; C12-C13-C14-N15 -63°; C13 on C14 axial; O20 on C19 equatorial | 2.33

C=C/C=C\[C@]1(C(N)=O)SC[C@@]1(OC(F)(F)F)C(C)=O

1: C1-C2-C3-C4 179°; C3-C4-C5-C6 165°; C4-C5-C6-N7 -126°; C5-C6-N7-H25 -178°; C10-C11-O12-C13 53° | 0.00
2: C1-C2-C3-C4 180°; C3-C4-C5-C6 85°; C4-C5-C6-N7 -30°; C5-C6-N7-H25 -180°; C10-C11-O12-C13 58° | 0.41
3: C1-C2-C3-C4 176°; C3-C4-C5-C6 -42°; C4-C5-C6-N7 -36°; C5-C6-N7-H25 180°; C10-C11-O12-C13 58° | 1.38
4: C1-C2-C3-C4 -178°; C3-C4-C5-C6 -64°; C4-C5-C6-N7 -102°; C5-C6-N7-H25 -175°; C10-C11-O12-C13 39° | 1.87

C=C/C=C/[C@]1(CC)CCNCOC1

1: C1-C2-C3-C4 -179°; C3-C4-C5-C6 127°; C4-C5-C6-C7 -67° | 0.00
2: C1-C2-C3-C4 180°; C3-C4-C5-C6 130°; C4-C5-C6-C7 -63° | 1.06
3: C1-C2-C3-C4 -179°; C3-C4-C5-C6 -10°; C4-C5-C6-C7 -70° | 1.10
4: C1-C2-C3-C4 178°; C3-C4-C5-C6 -125°; C4-C5-C6-C7 -46° | 1.39
5: C1-C2-C3-C4 -180°; C3-C4-C5-C6 -125°; C4-C5-C6-C7 62° | 1.75